Calculated positions (Å), relaxed positions (Å), forces (eV/Å, ±0.009) and work on the way back, half of force times distance (eV), distorted molecules. Atoms in the order of the SMILES, hydrogens last

## C#CC[C@@H]1CC[C@H](C(C)C)C1=O

28
positions, relaxed positions, forces, work
C -4.726 0.917 -0.450 -4.734 0.915 -0.409 -0.736 0.632 -0.126 0.000
C -3.820 0.218 -0.121 -3.808 0.198 -0.123 1.463 -1.299 0.431 0.021
C -2.672 -0.646 0.217 -2.663 -0.640 0.227 -0.448 0.230 0.221 0.000
C -1.483 0.166 0.695 -1.472 0.186 0.694 0.746 -0.064 -0.837 0.004
C -0.848 1.121 -0.309 -0.847 1.130 -0.329 -0.530 1.616 -0.007 0.007
C 0.559 1.438 0.228 0.566 1.389 0.218 0.345 -2.202 -1.246 0.061
C 1.009 0.088 0.859 1.008 0.071 0.880 0.078 -0.699 0.162 0.008
C 2.005 -0.805 0.043 1.993 -0.796 0.079 -0.255 0.459 2.062 0.041
C 3.390 -0.139 0.060 3.371 -0.150 0.037 -0.879 -0.936 -2.072 0.037
C 1.470 -1.125 -1.299 1.497 -1.101 -1.331 2.641 0.671 -2.168 0.078
C -0.291 -0.707 1.089 -0.299 -0.682 1.120 -0.465 1.465 0.096 0.022
O -0.414 -1.805 1.545 -0.384 -1.810 1.542 0.402 -0.964 0.189 0.008
H -5.531 1.550 -0.673 -5.557 1.536 -0.662 -0.438 0.320 -0.190 0.002
H -2.938 -1.376 0.989 -2.941 -1.347 1.009 -0.076 0.187 -0.074 0.002
H -2.407 -1.232 -0.659 -2.369 -1.233 -0.641 0.143 -0.013 -0.175 0.001
H -1.738 0.759 1.556 -1.760 0.766 1.580 -0.258 0.134 0.646 0.011
H -1.430 2.069 -0.434 -1.423 2.043 -0.463 0.311 -0.880 0.014 0.012
H -0.767 0.656 -1.275 -0.794 0.625 -1.296 -0.052 -0.277 -0.485 0.010
H 1.257 1.716 -0.582 1.253 1.716 -0.560 -0.407 0.139 0.409 0.005
H 0.512 2.196 0.952 0.527 2.182 0.965 0.080 1.052 0.955 -0.001
H 1.449 0.229 1.851 1.458 0.250 1.858 0.028 0.042 -0.045 0.000
H 2.058 -1.764 0.593 2.067 -1.740 0.622 0.065 0.461 0.021 0.006
H 3.754 -0.014 1.036 3.758 0.023 1.041 0.428 0.217 1.338 0.008
H 4.070 -0.792 -0.498 4.079 -0.787 -0.494 0.138 0.205 0.112 0.001
H 3.350 0.816 -0.460 3.342 0.809 -0.482 0.086 0.102 0.065 -0.001
H 1.455 -0.218 -1.926 1.407 -0.191 -1.925 -0.316 -0.162 0.149 0.005
H 2.226 -1.765 -1.831 2.200 -1.759 -1.842 -0.830 0.244 0.421 0.009
H 0.532 -1.593 -1.324 0.528 -1.601 -1.317 -1.265 -0.678 0.132 0.006

Sum of the work: 0.366 eV. Energy above the relaxed shape: 0.363 eV

## COC(=O)/C=C\C=N\Oc1ccccc1

26
positions, relaxed positions, forces, work
C 3.227 0.799 -4.989 3.227 0.799 -4.989 0.301 -0.188 -0.317 0.000
O 2.339 1.643 -4.248 2.339 1.643 -4.248 -0.460 -1.387 1.459 0.000
C 1.806 1.060 -3.161 1.806 1.060 -3.161 1.433 -5.745 1.385 0.000
O 2.126 -0.417 -2.734 2.051 -0.076 -2.833 -1.666 8.309 -2.577 1.607
C 0.907 2.005 -2.467 0.907 2.005 -2.467 0.541 -1.007 -0.149 0.000
C 0.222 1.728 -1.346 0.222 1.728 -1.346 -0.182 -0.104 0.312 0.000
C 0.235 0.476 -0.617 0.235 0.476 -0.617 0.023 0.002 -0.030 0.000
N -0.497 0.424 0.438 -0.497 0.424 0.438 -0.058 0.002 0.074 0.000
O -0.378 -0.828 1.020 -0.378 -0.828 1.020 0.004 0.094 -0.058 0.000
C -1.132 -0.976 2.166 -1.132 -0.976 2.166 -0.012 0.019 0.013 0.000
C -1.022 -2.226 2.763 -1.022 -2.226 2.763 -0.016 -0.019 0.012 0.000
C -1.737 -2.491 3.922 -1.737 -2.491 3.922 -0.007 0.015 0.012 0.000
C -2.555 -1.514 4.483 -2.555 -1.514 4.483 0.025 -0.041 -0.005 0.000
C -2.650 -0.272 3.871 -2.650 -0.272 3.871 -0.015 0.042 -0.014 0.000
C -1.942 0.014 2.706 -1.942 0.014 2.706 0.011 -0.034 0.003 0.000
H 4.066 0.498 -4.367 4.066 0.498 -4.367 -0.067 0.016 0.045 0.000
H 3.564 1.398 -5.828 3.564 1.398 -5.828 -0.019 0.037 0.011 0.000
H 2.703 -0.088 -5.333 2.703 -0.088 -5.333 -0.033 0.031 0.070 0.000
H 0.816 2.982 -2.921 0.816 2.982 -2.921 0.087 -0.051 -0.097 0.000
H -0.411 2.498 -0.923 -0.411 2.498 -0.923 0.015 -0.002 -0.014 0.000
H 0.832 -0.364 -0.947 0.832 -0.364 -0.947 0.092 -0.008 -0.127 0.000
H -0.383 -2.971 2.312 -0.383 -2.971 2.312 0.010 -0.001 -0.005 0.000
H -1.653 -3.464 4.387 -1.653 -3.464 4.387 -0.001 0.009 -0.003 0.000
H -3.110 -1.722 5.387 -3.110 -1.722 5.387 -0.004 0.005 -0.001 0.000
H -3.284 0.493 4.298 -3.284 0.493 4.298 0.003 -0.002 0.002 0.000
H -2.016 0.975 2.228 -2.016 0.975 2.228 -0.001 0.015 -0.001 0.000

Sum of the work: 1.607 eV. Energy above the relaxed shape: 2.425 eV

## CC(=O)O[C@@H](C[N+](=O)[O-])S(C)(=O)=O

22
positions, relaxed positions, forces, work
C 2.166 -0.355 2.015 2.195 -0.296 1.999 -0.283 1.439 1.526 0.026
C 0.769 -0.270 1.498 0.791 -0.230 1.496 5.022 0.430 -2.665 0.067
O -0.145 -0.322 2.183 -0.211 -0.406 2.131 -4.837 -0.232 2.104 0.115
O 0.806 -0.001 0.115 0.780 0.071 0.162 -2.356 0.655 1.111 0.080
C -0.518 0.451 -0.358 -0.479 0.379 -0.396 1.938 -3.246 -2.750 0.207
C -0.305 1.491 -1.401 -0.290 1.504 -1.383 1.812 0.591 -0.245 0.015
N 0.165 2.733 -0.690 0.142 2.754 -0.676 1.571 3.920 -1.079 0.016
O -0.054 2.867 0.503 -0.097 2.852 0.518 -0.160 -0.719 -0.286 0.007
O 0.751 3.680 -1.359 0.686 3.595 -1.365 -1.658 -3.234 1.119 0.188
S -1.185 -1.015 -1.400 -1.143 -1.024 -1.327 5.684 -1.081 7.188 0.387
C -1.323 -2.352 -0.086 -1.331 -2.291 -0.119 -5.583 4.286 -1.525 0.178
O -0.155 -1.409 -2.242 -0.152 -1.431 -2.275 1.965 -0.904 -2.536 0.055
O -2.393 -0.584 -1.802 -2.440 -0.602 -1.768 -7.010 1.876 -2.758 0.101
H 2.791 -0.917 1.388 2.811 -0.878 1.318 0.957 -0.601 -0.855 0.028
H 2.496 0.724 2.042 2.598 0.716 2.033 0.003 -1.186 0.008 0.005
H 2.159 -0.762 3.056 2.203 -0.726 2.995 -0.026 0.387 -0.996 0.037
H -1.233 0.569 0.389 -1.201 0.625 0.380 -0.802 0.709 1.344 0.001
H 0.554 1.199 -2.096 0.481 1.279 -2.111 -1.324 0.381 0.901 0.057
H -1.195 1.752 -1.968 -1.222 1.745 -1.889 0.021 -0.014 0.095 0.004
H -1.814 -3.082 -0.709 -1.808 -3.112 -0.651 -0.296 -0.656 0.547 0.025
H -0.428 -2.565 0.244 -0.353 -2.591 0.243 4.589 -1.349 1.390 0.189
H -1.939 -1.831 0.761 -1.960 -1.929 0.687 0.773 -1.454 -1.638 0.124

Sum of the work: 1.909 eV. Energy above the relaxed shape: 1.907 eV